Proton affinities (computed, gas phase, 298.15 K, machine-learned potential, ±0.5 kcal/mol):

**CSc1cccnn1**

| ion formed | atom | proton affinity (kcal/mol) |
| --- | --- | --- |
| CSc1ccc[nH+]n1 | N | 222.7 |
| CSc1cccn[nH+]1 | N | 222.5 |
| C[SH+]c1cccnn1 | S | 191.9 |

**CC(=O)OC(N)(O)CO**

| ion formed | atom | proton affinity (kcal/mol) |
| --- | --- | --- |
| CC(=O)OC([NH3+])(O)CO | N | 216.1 |
| CC(=[OH+])OC(N)(O)CO | O | 209.2 |

**CCC#CCN**

| ion formed | atom | proton affinity (kcal/mol) |
| --- | --- | --- |
| CCC#CC[NH3+] | N | 217.4 |

**CCC(=O)c1nnon1**

| ion formed | atom | proton affinity (kcal/mol) |
| --- | --- | --- |
| CCC(=[OH+])c1nnon1 | O | 183.1 |
| CCC(=O)c1non[nH+]1 | N | 180.3 |
| CCC(=O)c1nno[nH+]1 | N | 175.0 |
| CCC(=O)c1n[nH+]on1 | N | 165.9 |